Distorted molecules: calculated forces (eV/Å, ±0.009) and positions (Å); atoms in the order of the SMILES, hydrogens last

## O=C(CC(F)F)C[C@H](O)Oc1ccccc1

Energy above the relaxed shape: 0.554 eV

atom  Fx (eV/Å)  Fy (eV/Å)  Fz (eV/Å)  x (Å)   y (Å)   z (Å)
O1    -0.015     1.834      1.179      2.279   -1.123  -1.516
C2    0.295      -2.671     -1.751     2.287   -0.056  -0.865
C3    1.069      0.123      -1.247     2.370   1.252   -1.559
C4    0.837      -2.404     0.231      2.318   1.170   -3.095
F5    -0.314     -0.009     0.021      1.057   0.903   -3.494
F6    0.284      0.891      -0.134     2.666   2.331   -3.645
C7    -1.789     2.999      -0.683     2.241   -0.104  0.632
C8    -0.356     -1.274     -0.300     0.919   -0.727  1.029
O9    -1.134     1.639      2.899      0.884   -2.121  0.691
O10   0.893      -0.266     0.228      -0.107  0.019   0.376
C11   -0.074     -0.713     -0.091     -1.384  -0.147  0.841
C12   -0.520     1.380      -0.780     -2.315  0.703   0.285
C13   0.999      -1.831     1.202      -3.660  0.652   0.624
C14   -2.089     1.098      0.155      -4.034  -0.347  1.554
C15   0.944      0.125      -1.311     -3.121  -1.186  2.143
C16   -0.045     0.381      0.540      -1.789  -1.145  1.715
H17   -0.472     0.036      0.096      3.342   1.710   -1.300
H18   -0.552     0.746      0.394      1.564   1.864   -1.232
H19   -0.894     1.219      0.740      2.986   0.342   -3.527
H20   -0.107     -1.105     -0.160     2.284   0.960   1.007
H21   1.480      -1.305     0.829      3.066   -0.612  0.991
H22   -0.058     -0.088     0.424      0.766   -0.663  2.092
H23   1.095      -0.353     -2.662     1.244   -2.171  -0.152
H24   -0.018     -0.224     0.183      -1.968  1.449   -0.431
H25   -0.394     0.485      -0.369     -4.388  1.302   0.213
H26   1.015      -0.037     -0.292     -5.107  -0.398  1.859
H27   -0.429     -0.420     0.634      -3.396  -1.974  2.793
H28   0.347      -0.261     0.024      -1.102  -1.856  2.119

## O=C(O)CO[SiH2]c1cccs1

Energy above the relaxed shape: 1.514 eV

atom  Fx (eV/Å)  Fy (eV/Å)  Fz (eV/Å)  x (Å)   y (Å)   z (Å)
O1    4.146      1.211      -0.910     -0.532  0.870   2.058
C2    -4.076     -0.623     1.539      0.614   1.315   1.738
O3    -0.291     0.849      -2.441     1.688   1.268   2.564
C4    0.661      -4.677     -1.421     0.868   2.010   0.439
O5    -0.681     0.175      -0.313     -0.225  2.289   -0.341
Si6   -0.203     -2.957     3.436      -1.391  1.250   -0.873
C7    -1.938     2.909      2.769      -0.675  -0.575  -1.061
C8    0.648      0.957      -2.112     -0.745  -1.575  -0.073
C9    -0.153     4.158      -3.751     -0.071  -2.703  -0.553
C10   0.826      -0.718     0.488      0.431   -2.571  -1.848
S11   0.693      -0.946     -1.379     0.171   -0.983  -2.401
H12   -0.503     -1.098     1.957      1.358   0.809   3.299
H13   -1.149     1.489      0.683      1.578   1.211   -0.087
H14   1.650      2.676      0.474      1.439   2.833   0.579
H15   -0.478     0.948      -1.769     -1.909  1.621   -2.098
H16   1.318      0.366      -1.305     -2.576  1.087   0.193
H17   -0.206     0.112      0.350      -1.226  -1.474  0.872
H18   0.453      -5.503     3.159      -0.038  -3.521  -0.059
H19   -0.720     0.675      0.547      1.050   -3.296  -2.417

## CC[C@@H]1C=C[C@@H](B(O)O)C=C1

Energy above the relaxed shape: 0.518 eV

atom  Fx (eV/Å)  Fy (eV/Å)  Fz (eV/Å)  x (Å)   y (Å)   z (Å)
C1    0.093      -0.014     1.171      -2.752  -1.404  -1.509
C2    -3.100     1.254      -0.331     -1.583  -0.425  -1.716
C3    0.445      1.438      1.157      -0.945  0.056   -0.453
C4    -0.421     -1.111     0.151      -0.011  1.248   -0.746
C5    -1.323     0.738      -0.600     1.263   1.304   -0.338
C6    -0.995     -2.573     1.176      1.900   0.386   0.575
B7    1.745      -0.842     0.628      1.997   0.930   2.062
O8    -1.461     0.945      -0.530     1.193   1.882   2.530
O9    -0.510     0.035      -0.971     2.931   0.442   2.987
C10   4.539      1.178      0.713      0.994   -0.923  0.734
C11   -3.317     0.047      -1.142     -0.192  -1.032  0.266
H12   0.162      -0.075     -0.146     -3.273  -1.651  -2.428
H13   -0.174     0.204      -0.400     -2.411  -2.326  -1.009
H14   0.269      -0.086     -0.295     -3.498  -0.961  -0.825
H15   1.409      -0.595     -1.210     -0.889  -0.862  -2.354
H16   0.890      -0.915     0.446      -2.063  0.468   -2.240
H17   0.651      -0.392     -0.516     -1.769  0.436   0.221
H18   0.075      0.104      0.014      -0.421  2.008   -1.399
H19   0.602      0.833      -0.392     1.825   2.154   -0.620
H20   0.219      -0.163     -0.016     2.879   0.091   0.209
H21   0.684      -0.245     0.800      0.558   2.165   1.832
H22   -0.346     0.330      0.129      3.531   -0.214  2.610
H23   -0.137     0.160      0.087      1.491   -1.773  1.197
H24   0.002      -0.251     0.074      -0.742  -1.951  0.392